Geometry, computed (gas phase, Å, at the energy minimum):

CSc1cc(C)cc(CSc2cnn[nH]2)c1, C11H13N3S2:

Rotational constants (GHz): 0.519, 0.398, 0.265

29
CSc1cc(C)cc(CSc2cnn[nH]2)c1
C -0.5023 -1.6018 1.3069
H 0.9871 -0.8800 4.2348
H -0.6606 -1.4821 4.3623
H 0.3098 -0.1013 -4.3303
H 0.5712 -2.4669 3.5808
C 0.2167 -1.4467 3.7155
C -1.1896 -1.8613 -1.0928
H -0.5126 -2.6809 1.4032
H -0.4048 4.3439 -0.8843
C -0.4301 1.1711 1.0303
H -1.8377 -1.3340 -1.7893
H 2.1585 -0.5135 -0.6221
H -1.0953 0.8135 -0.9905
C 0.8822 0.0077 -3.4272
H -1.6726 -2.7930 -0.8002
H 0.2319 1.1881 3.0721
S -0.3265 2.9226 0.9626
C -0.1247 -0.8154 2.3950
N 1.6359 1.1087 -3.1797
N 1.8579 -0.2225 -1.5380
H 0.2171 2.7619 -1.3834
C -0.5387 3.2692 -0.7878
C -0.8281 0.3723 -0.0402
N 2.2267 0.9629 -2.0200
H -1.5386 3.0093 -1.1278
C -0.0829 0.5669 2.2423
C 1.0054 -0.8677 -2.3717
S 0.2982 -2.4154 -2.0147
C -0.8534 -1.0156 0.0942

CSc1cc(/C=C/[Si](C)(C)C)cc(N(C)C)c1, C14H23NSSi:

Rotational constants (GHz): 0.469, 0.181, 0.137

40
CSc1cc(/C=C/[Si](C)(C)C)cc(N(C)C)c1
C -1.1078 -1.3103 -0.3631
H 4.9572 -1.1289 1.7281
H 3.2924 -1.5231 2.1500
H 4.5106 1.0654 -1.0163
H 1.2904 1.9124 0.4992
H -5.0625 -2.0109 -1.2855
H 4.3104 2.6192 -0.2101
H -2.8285 -4.5776 -1.5624
H -4.1539 -0.1365 -1.2942
H -0.7470 2.0270 0.1211
C -1.2175 1.0943 -0.1458
H -0.5266 -2.2149 -0.2675
H -4.6362 -3.5607 -1.9909
C 4.5831 1.5743 -0.0546
H -1.6260 -3.9684 -0.4401
C -4.2913 -2.5417 -1.8407
C -0.5002 -0.1028 -0.0370
H 1.2989 -1.1375 0.5481
C -2.2020 -3.7213 -1.3298
H -2.1484 3.7067 0.7573
H 3.3803 2.7043 2.7647
H -4.1773 -2.0604 -2.8196
S -3.5405 2.4859 -0.7895
C -2.5278 1.0582 -0.5980
C 1.7025 0.9164 0.6524
C 0.9004 -0.1352 0.4126
H 5.6262 1.5465 0.2648
C 3.9195 -1.0314 1.4050
H 4.7091 1.6250 3.1831
H 3.8140 -1.5716 0.4632
H -1.5041 -3.5613 -2.1602
H -1.5749 3.8790 -0.9250
H 3.0527 1.1992 3.6213
C -2.4421 -1.3622 -0.8075
C -3.1352 -0.1550 -0.9377
H -3.0330 4.7290 -0.3872
N -3.0552 -2.5758 -1.0880
Si 3.4691 0.7710 1.2137
C 3.6711 1.6560 2.8479
C -2.4499 3.8174 -0.2818